## Bonds broken and formed, calculated (gas phase, 298.15 K, bond dissociation enthalpies in kJ/mol, ±1.8 kJ/mol)

FBCCF + chlorine (ClCl) -> FBCCl + FCCl
Broken: C-C in FBCCF 356, Cl-Cl in chlorine (ClCl) 242
Formed: C-Cl in FBCCl 316, C-Cl in FCCl 355
ΔH = 598 - 671 = -73 kJ/mol